Reaction energies, calculated (isolated molecules, 298.15 K, ±3 kJ/mol):

| reaction | type | ΔH (kJ/mol) | Gibbs energy of reaction (kJ/mol) |
| --- | --- | --- | --- |
| NC(=O)c1cnc(S)cn1 + O ⇌ N + O=C(O)c1cnc(S)cn1 | hydrolysis of the C(=O)-N bond | 18.6 | 20.6 |
| NC(=O)c1cnc(S)cn1 + O[N+](=O)[O-] ⇌ NC(=O)c1cnc(S)c([N+](=O)[O-])n1 + O | nitration of the aromatic ring with nitric acid | -96.3 | -89.6 |